Electron affinities of radicals (computed, gas phase, 298.15 K, from a machine-learned potential, ±2 kJ/mol)

| radical | anion | electron affinity (kJ/mol) |
| --- | --- | --- |
| CS(=O)(=O)c1cccnc1C[NH] | CS(=O)(=O)c1cccnc1C[NH-] | 171 |
| NC(=O)c1[nH]nnc1[N]O | NC(=O)c1[nH]nnc1[N-]O | 201 |
| [CH2]S(=O)(=O)c1cccnc1CN | [CH2-]S(=O)(=O)c1cccnc1CN | 259 |
| [CH2]C(=O)CC(=S)OCO | [CH2-]C(=O)CC(=S)OCO | 263 |
| COCC=CC(=O)[CH]C(=O)OC | COCC=CC(=O)[CH-]C(=O)OC | 289 |
| NC(=O)C1=C(NO)N=N[N]1 | NC(=O)c1[n-]nnc1NO | 302 |
| CC(=O)[CH]C(=S)OCO | CC(=O)[CH-]C(=S)OCO | 305 |
| [NH]C(=O)c1[nH]nnc1NO | [NH-]C(=O)c1[nH]nnc1NO | 395 |